**Calculated reaction enthalpies from bond strengths (isolated molecules, 298.15 K, bond dissociation enthalpies in kJ/mol, from a machine-learned potential, ±2 kJ/mol)**

NC(C(=O)OCC(=O)O)C(F)(F)F + Cl (hydrogen chloride) -> NC(Cl)C(=O)OCC(=O)O + FC(F)F (fluoroform)
Broken: C-C in NC(C(=O)OCC(=O)O)C(F)(F)F 320, Cl-H in Cl (hydrogen chloride) 431
Formed: C-Cl in NC(Cl)C(=O)OCC(=O)O 276, C-H in FC(F)F (fluoroform) 446
ΔH = 751 - 722 = 29 kJ/mol